**Conformers of CN(C)c1snnc1/C=C\[C@@H](N)c1ccc(O)c(F)c1, calculated (gas phase, atoms numbered as in the SMILES, hydrogens last, ±0.1 kcal/mol)**

| conformer | shape | ΔE (kcal/mol) |
| --- | --- | --- |
| 1 | C1-N2-C4-S5 124°; N7-C8-C9-C10 -35°; C9-C10-C11-N12 99°; C10-C11-N12-H30 -66°; C10-C11-C13-C14 96° | 0.00 |
| 2 | C1-N2-C4-S5 124°; N7-C8-C9-C10 -33°; C9-C10-C11-N12 98°; C10-C11-N12-H30 178°; C10-C11-C13-C14 100° | 0.02 |
| 3 | C1-N2-C4-S5 -7°; N7-C8-C9-C10 -55°; C9-C10-C11-N12 172°; C10-C11-N12-H30 -63°; C10-C11-C13-C14 107° | 0.11 |
| 4 | C1-N2-C4-S5 3°; N7-C8-C9-C10 -126°; C9-C10-C11-N12 120°; C10-C11-N12-H30 -63°; C10-C11-C13-C14 120° | 1.16 |
| 5 | C1-N2-C4-S5 131°; N7-C8-C9-C10 132°; C9-C10-C11-N12 -169°; C10-C11-N12-H30 -179°; C10-C11-C13-C14 147° | 1.46 |